Calculated vibrations (gas phase, harmonic)

**C/C=C(/Cc1ccccc1)C1CC1, C13H16**

Harmonic vibrations (cm^-1): 20, 35, 67, 70, 137, 185, 218, 231, 267, 294, 344, 403, 411, 473, 533, 574, 628, 658, 706, 712, 769, 796, 821, 829, 859, 863, 902, 926, 933, 965, 987, 1004, 1011, 1019, 1050, 1054, 1064, 1083, 1089, 1101, 1122, 1132, 1171, 1196, 1198, 1207, 1216, 1228, 1237, 1310, 1339, 1355, 1365, 1411, 1437, 1472, 1479, 1489, 1496, 1500, 1515, 1531, 1632, 1652, 1717, 3032, 3032, 3080, 3087, 3128, 3140, 3140, 3147, 3151, 3168, 3170, 3184, 3193, 3206, 3227, 3241
Zero-point energy: 662.9 kJ/mol
Entropy at 298.15 K (vibrations below 60 cm^-1 counted as 60): 465.8 J/(mol K)
Rotational constants (GHz): 1.426, 0.492, 0.421

**C/C=C(\Cc1ccccc1)C1CC1, C13H16**

Harmonic vibrations (cm^-1): 19, 27, 61, 80, 116, 173, 186, 220, 268, 315, 373, 410, 445, 477, 500, 547, 628, 658, 708, 716, 772, 792, 824, 838, 858, 868, 897, 921, 932, 962, 986, 1004, 1013, 1018, 1048, 1049, 1051, 1062, 1081, 1100, 1140, 1146, 1171, 1180, 1198, 1204, 1224, 1225, 1253, 1308, 1337, 1361, 1370, 1414, 1428, 1470, 1480, 1489, 1492, 1506, 1515, 1531, 1632, 1652, 1725, 3033, 3042, 3086, 3100, 3132, 3139, 3141, 3151, 3154, 3169, 3171, 3185, 3194, 3206, 3228, 3243
Zero-point energy: 662.9 kJ/mol
Entropy at 298.15 K (vibrations below 60 cm^-1 counted as 60): 468.3 J/(mol K)
Rotational constants (GHz): 1.221, 0.518, 0.419